Car of single atoms of C and N, C13N12, computed

Start (Å):
C (-3.22, 0.03, 0.07); N (-1.85, 0.04, 0.01); C (-0.62, -0.06, -0.08); N (0.90, 0.06, 0.02); C (2.05, 0.01, -0.05); N (3.31, 0.03, 0.14); C (4.48, 0.27, -0.10); N (4.45, 1.52, 0.04); C (3.43, 1.77, -0.02); N (2.15, 1.92, -0.07); C (1.45, 3.20, -0.05); N (0.54, 3.62, -0.17); C (-0.75, 3.63, 0.08); N (-1.90, 3.23, 0.04); C (-2.54, 2.10, 0.06); N (-3.67, 1.89, -0.06); C (-4.49, 1.28, 0.15); N (-1.42, -1.38, 0.08); C (-4.00, -1.31, -0.13); N (-3.30, -2.51, -0.02); C (-2.01, -2.51, 0.02); N (4.04, -1.25, -0.02); C (1.40, -1.35, 0.01); N (2.04, -2.50, -0.13); C (3.32, -2.46, 0.10)

Relaxed: C13N12
Energy released: 4091 kJ/mol, ±2%

Heated to 2200 K, 1.5 ps at each temperature: C10N10 and C3N2

* * *

Spider of single atoms of C and F, C23F16

Start (Å):
C 1.50 0.01 -0.09
C 0.71 1.08 0.02
C -0.34 1.19 -0.02
C -1.17 0.48 0.02
C -1.11 -0.59 -0.08
C -0.28 -1.34 -0.01
C 0.84 -1.07 0.07
F 2.43 1.10 0.53
F 3.33 1.40 1.00
F 4.15 1.82 0.10
F 5.09 2.15 -0.87
C 0.95 2.39 0.63
C 1.39 3.49 1.06
C 1.61 4.24 0.07
C 1.92 5.12 -0.87
F -0.95 2.36 0.56
F -1.43 3.48 1.17
F -1.84 4.30 0.06
F -2.19 5.00 -0.90
C -2.43 1.07 0.59
C -3.50 1.46 1.10
C -4.37 1.76 0.11
C -5.03 2.00 -0.87
F -2.35 -0.96 0.64
F -3.40 -1.52 1.15
F -4.26 -1.94 0.02
F -4.98 -2.19 -0.85
C -0.92 -2.40 0.59
C -1.29 -3.44 1.05
C -1.70 -4.13 0.11
C -2.06 -4.97 -0.96
F 1.02 -2.34 0.71
F 1.43 -3.53 1.11
F 1.84 -4.22 -0.03
F 2.13 -4.97 -0.87
C 2.42 -1.05 0.61
C 3.42 -1.48 1.15
C 4.21 -1.83 0.00
C 5.01 -1.96 -0.99

Relaxed: C23F5, 5 F2 and F
Energy released: 98.4 eV, ±2%

Relaxed positions (Å):
C 1.44 -0.12 0.25
C 0.86 1.22 0.15
C -0.50 1.54 0.32
C -1.62 0.77 0.66
C -1.64 -0.61 0.84
C -0.61 -1.57 0.79
C 0.73 -1.30 0.52
F 4.36 2.35 1.79
F 5.50 1.81 2.44
F 6.66 2.94 -0.18
F 6.51 2.77 -1.57
C 1.69 2.26 -0.17
C 2.44 3.22 -0.46
C 3.22 4.23 -0.75
C 3.98 5.23 -1.05
F -0.78 2.82 0.14
F -2.83 2.50 1.77
F -3.32 4.45 -0.59
F -3.35 3.85 -1.87
C -2.88 1.52 0.85
C -3.99 1.30 0.18
C -5.06 1.07 -0.48
C -6.15 0.84 -1.15
F -2.83 -1.11 1.14
F -3.54 -3.00 3.03
F -5.43 -2.34 0.53
F -5.27 -2.25 -0.86
C -0.95 -2.97 1.07
C -1.83 -3.68 0.39
C -2.69 -4.33 -0.30
C -3.55 -5.00 -1.02
F 1.48 -2.39 0.49
F -0.29 -3.54 2.09
F 1.10 -5.33 -0.20
F 0.23 -5.51 -1.29
C 2.79 -0.24 0.06
C 4.02 -0.36 -0.10
C 5.32 -0.48 -0.26
C 6.60 -0.60 -0.37

Heated to 2200 K, 1.5 ps at each temperature: C23F6 and 5 F2